Computed isomers of C11H12OS (gas phase, 298.15 K, machine-learned potential, ±0.2 kcal/mol)

{"isomer": "CS/C=C/C=C/C=C/c1ccco1", "relative_enthalpy_kcal_per_mol": 0.0}
{"isomer": "CS/C=C/C=C\\C=C\\c1ccco1", "relative_enthalpy_kcal_per_mol": 1.6}
{"isomer": "CS/C=C/C=C/C=C\\c1ccco1", "relative_enthalpy_kcal_per_mol": 2.0}
{"isomer": "CS/C=C/C=C\\C=C/c1ccco1", "relative_enthalpy_kcal_per_mol": 3.7}